**Computed bonds broken and formed (gas phase, 298.15 K, bond dissociation enthalpies in kJ/mol, from a machine-learned potential, ±2 kJ/mol)**

OC(=COC(F)(F)F)C[SiH3] + ClCl → OC(Cl)=COC(F)(F)F + [SiH3]CCl
Broken: C-C in OC(=COC(F)(F)F)C[SiH3] 440.4, Cl-Cl in ClCl 242.0
Formed: C-Cl in OC(Cl)=COC(F)(F)F 396.5, C-Cl in [SiH3]CCl 334.8
ΔH = 682.4 - 731.3 = -48.9 kJ/mol